## Computed electron affinities of radicals (gas phase, 298.15 K, machine-learned potential, ±0.02 eV)

{"radical": "C=CN1CC[C](S(C)(=O)=O)CC1", "anion": "C=CN1CC[C-](S(C)(=O)=O)CC1", "electron_affinity_ev": 2.058}
{"radical": "C=CN1CCC([S])CC1", "anion": "C=CN1CCC([S-])CC1", "electron_affinity_ev": 2.302}
{"radical": "[CH2]S(=O)(=O)C1CCN(C=C)CC1", "anion": "C=CN1CCC(S([CH2-])(=O)=O)CC1", "electron_affinity_ev": 2.429}